# Conformers of O=S(=O)(Nc1cc2c(cn1)CCN(C(F)(F)F)C2)c1ccccc1, computed (gas phase, atoms numbered as in the SMILES, hydrogens last, from a machine-learned potential, ±0.4 kJ/mol)

conformer: shape, ΔE (kJ/mol)
1: O1-S2-N4-C5 171°; S2-N4-C5-C6 44°; C12-N13-C14-F15 58°; O1-S2-C19-C20 -29°, 0.0
2: O1-S2-N4-C5 171°; S2-N4-C5-C6 51°; C12-N13-C14-F15 -179°; O1-S2-C19-C20 157°, 0.5
3: O1-S2-N4-C5 173°; S2-N4-C5-C6 48°; C12-N13-C14-F15 -59°; O1-S2-C19-C20 157°, 0.5
4: O1-S2-N4-C5 -168°; S2-N4-C5-C6 -44°; C12-N13-C14-F15 -62°; O1-S2-C19-C20 -149°, 0.5
5: O1-S2-N4-C5 168°; S2-N4-C5-C6 52°; C12-N13-C14-F15 74°; O1-S2-C19-C20 157°, 3.7